Computed electron affinities of radicals (gas phase, 298.15 K, from a machine-learned potential, ±0.02 eV)

radical: anion; electron affinity (eV)
- Cc1cccc(B([O])O)c1: Cc1cccc(B([O-])O)c1; 3.288